Computed bond lengths and angles (isolated molecules, atoms numbered as in the SMILES, hydrogens last)

C=C[C@@H](C[C@@H](C=C)C(=O)OC)N(C)C:

| bond | length (Å) |
| --- | --- |
| C1=C2 | 1.332 |
| C2-C3 | 1.505 |
| C3-C4 | 1.528 |
| C4-C5 | 1.522 |
| C5-C6 | 1.508 |
| C6=C7 | 1.331 |
| C5-C8 | 1.518 |
| C8=O9 | 1.205 |
| C8-O10 | 1.343 |
| O10-C11 | 1.430 |
| C3-N12 | 1.470 |
| N12-C13 | 1.452 |
| N12-C14 | 1.456 |

| angle | value (degrees) |
| --- | --- |
| C1-C2-C3 | 123.9 |
| C2-C3-C4 | 111.0 |
| C2-C3-N12 | 114.1 |
| C4-C3-N12 | 110.8 |
| C3-C4-C5 | 111.9 |
| C4-C5-C6 | 114.6 |
| C4-C5-C8 | 110.9 |
| C6-C5-C8 | 106.9 |
| C5-C6-C7 | 125.9 |
| C5-C8-O9 | 124.8 |
| C5-C8-O10 | 111.5 |
| O9-C8-O10 | 123.6 |
| C8-O10-C11 | 114.1 |
| C3-N12-C13 | 111.6 |

C=C[C@H](C[C@@H](C=C)N(C)C)C(C)=O:

| bond | length (Å) |
| --- | --- |
| C1=C2 | 1.332 |
| C2-C3 | 1.503 |
| C3-C4 | 1.532 |
| C4-C5 | 1.536 |
| C5-C6 | 1.503 |
| C6=C7 | 1.331 |
| C5-N8 | 1.467 |
| N8-C9 | 1.457 |
| N8-C10 | 1.458 |
| C3-C11 | 1.528 |
| C11-C12 | 1.502 |
| C11=O13 | 1.212 |

| angle | value (degrees) |
| --- | --- |
| C1-C2-C3 | 124.0 |
| C2-C3-C4 | 110.6 |
| C2-C3-C11 | 107.0 |
| C4-C3-C11 | 111.5 |
| C3-C4-C5 | 113.8 |
| C4-C5-C6 | 109.6 |
| C4-C5-N8 | 111.0 |
| C6-C5-N8 | 111.2 |
| C5-C6-C7 | 123.8 |
| C5-N8-C9 | 111.8 |
| C5-N8-C10 | 110.7 |
| C9-N8-C10 | 108.1 |
| C3-C11-C12 | 116.8 |
| C3-C11-O13 | 120.5 |

C=C[C@@H](C[C@@H](C=C)C(C)=O)N(C)C:

| bond | length (Å) |
| --- | --- |
| C1=C2 | 1.332 |
| C2-C3 | 1.507 |
| C3-C4 | 1.524 |
| C4-C5 | 1.528 |
| C5-C6 | 1.502 |
| C6=C7 | 1.332 |
| C5-C8 | 1.528 |
| C8-C9 | 1.503 |
| C8=O10 | 1.212 |
| C3-N11 | 1.472 |
| N11-C12 | 1.456 |
| N11-C13 | 1.451 |

| angle | value (degrees) |
| --- | --- |
| C1-C2-C3 | 126.2 |
| C2-C3-C4 | 114.0 |
| C2-C3-N11 | 113.0 |
| C4-C3-N11 | 110.2 |
| C3-C4-C5 | 111.2 |
| C4-C5-C6 | 111.4 |
| C4-C5-C8 | 111.2 |
| C6-C5-C8 | 106.8 |
| C5-C6-C7 | 124.3 |
| C5-C8-C9 | 116.6 |
| C5-C8-O10 | 120.6 |
| C9-C8-O10 | 122.5 |
| C3-N11-C12 | 113.5 |
| C3-N11-C13 | 112.8 |

C=C[C@H](C[C@@H](C=C)N(C)C)C(F)F:

| bond | length (Å) |
| --- | --- |
| C1=C2 | 1.331 |
| C2-C3 | 1.500 |
| C3-C4 | 1.533 |
| C4-C5 | 1.531 |
| C5-C6 | 1.506 |
| C6=C7 | 1.332 |
| C5-N8 | 1.469 |
| N8-C9 | 1.454 |
| N8-C10 | 1.453 |
| C3-C11 | 1.513 |
| C11-F12 | 1.367 |
| C11-F13 | 1.358 |

| angle | value (degrees) |
| --- | --- |
| C1-C2-C3 | 123.8 |
| C2-C3-C4 | 110.2 |
| C2-C3-C11 | 111.2 |
| C4-C3-C11 | 110.8 |
| C3-C4-C5 | 115.2 |
| C4-C5-C6 | 109.8 |
| C4-C5-N8 | 111.2 |
| C6-C5-N8 | 114.3 |
| C5-C6-C7 | 123.9 |
| C5-N8-C9 | 114.0 |
| C5-N8-C10 | 111.6 |
| C9-N8-C10 | 110.2 |
| C3-C11-F12 | 110.4 |
| C3-C11-F13 | 110.5 |

C=C[C@@H](C[C@@H](C=C)C(F)F)N(C)C:

| bond | length (Å) |
| --- | --- |
| C1=C2 | 1.332 |
| C2-C3 | 1.508 |
| C3-C4 | 1.525 |
| C4-C5 | 1.532 |
| C5-C6 | 1.499 |
| C6=C7 | 1.331 |
| C5-C8 | 1.510 |
| C8-F9 | 1.358 |
| C8-F10 | 1.365 |
| C3-N11 | 1.471 |
| N11-C12 | 1.451 |
| N11-C13 | 1.453 |

| angle | value (degrees) |
| --- | --- |
| C1-C2-C3 | 126.6 |
| C2-C3-C4 | 113.3 |
| C2-C3-N11 | 112.9 |
| C4-C3-N11 | 110.8 |
| C3-C4-C5 | 112.1 |
| C4-C5-C6 | 111.9 |
| C4-C5-C8 | 109.3 |
| C6-C5-C8 | 111.3 |
| C5-C6-C7 | 123.6 |
| C5-C8-F9 | 110.9 |
| C5-C8-F10 | 110.8 |
| F9-C8-F10 | 106.7 |
| C3-N11-C12 | 112.6 |
| C3-N11-C13 | 113.7 |

C=C[C@@H](C[C@@H](C=C)C1CC1)N(C)C:

| bond | length (Å) |
| --- | --- |
| C1=C2 | 1.332 |
| C2-C3 | 1.506 |
| C3-C4 | 1.528 |
| C4-C5 | 1.531 |
| C5-C6 | 1.500 |
| C6=C7 | 1.332 |
| C5-C8 | 1.511 |
| C8-C9 | 1.502 |
| C9-C10 | 1.507 |
| C3-N11 | 1.470 |
| N11-C12 | 1.451 |
| N11-C13 | 1.452 |
| C10-C8 | 1.498 |

| angle | value (degrees) |
| --- | --- |
| C1-C2-C3 | 123.9 |
| C2-C3-C4 | 110.4 |
| C2-C3-N11 | 114.0 |
| C4-C3-N11 | 111.1 |
| C3-C4-C5 | 113.6 |
| C4-C5-C6 | 111.1 |
| C4-C5-C8 | 110.4 |
| C6-C5-C8 | 110.7 |
| C5-C6-C7 | 124.6 |
| C5-C8-C9 | 118.9 |
| C5-C8-C10 | 119.0 |
| C9-C8-C10 | 60.3 |
| C8-C9-C10 | 59.7 |
| C9-C10-C8 | 60.0 |